**Bond lengths and angles of COC(=O)CNC(=O)c1cccc(CN)c1, calculated (isolated molecules, atoms numbered as in the SMILES, hydrogens last)**

bond: length (Å)
C1-O2: 1.434
O2-C3: 1.333
C3=O4: 1.206
C3-C5: 1.505
C5-N6: 1.436
N6-C7: 1.356
C7=O8: 1.222
C7-C9: 1.495
C9:C10: 1.393
C10:C11: 1.391
C11:C12: 1.389
C12:C13: 1.396
C13-C14: 1.507
C14-N15: 1.462
C13:C16: 1.389
C16:C9: 1.394
C1-H17: 1.086
C1-H18: 1.086
C1-H19: 1.083
C5-H20: 1.090
C5-H21: 1.092
N6-H22: 1.006
C10-H23: 1.082
C11-H24: 1.081
C12-H25: 1.081
C14-H26: 1.095
C14-H27: 1.092
N15-H28: 1.011
N15-H29: 1.012
C16-H30: 1.082

angle: value (degrees)
C1-O2-C3: 114.6
O2-C3-O4: 124.3
O2-C3-C5: 111.1
O4-C3-C5: 124.6
C3-C5-N6: 108.8
C5-N6-C7: 119.9
N6-C7-O8: 121.3
N6-C7-C9: 116.5
O8-C7-C9: 122.2
C7-C9-C10: 123.3
C7-C9-C16: 117.2
C10-C9-C16: 119.6
C9-C10-C11: 119.7
C10-C11-C12: 120.4